Tautomeric equilibria (computed, gas phase, 298.15 K, ±1.9 kJ/mol):

| tautomer A | tautomer B | ΔH (A to B) (kJ/mol) | ΔG (A to B) (kJ/mol) |
| --- | --- | --- | --- |
| CC(C=C(O)O)CN(C)C | CC(CC(=O)O)CN(C)C | -93.2 | -94.1 |
| CC(C=C(O)O)CS(C)(=O)=O | CC(CC(=O)O)CS(C)(=O)=O | -83.6 | -83.9 |
| CC(C=[N+]([O-])O)CC(=O)O | CC(CC(=O)O)C[N+](=O)[O-] | -49.5 | -48.3 |
| CC(C=C(O)O)C=[N+]([O-])O | CC(CC(=O)O)C[N+](=O)[O-] | -132.9 | -134.1 |
| CC(C=C(O)O)C[N+](=O)[O-] | CC(CC(=O)O)C[N+](=O)[O-] | -94.2 | -95.7 |
| CC(C=C(N)O)CC(N)=O | CC(CC(N)=O)CC(N)=O | -94.8 | -93.2 |
| CC(C=C(N)O)CC(=N)O | CC(CC(N)=O)CC(N)=O | -158.0 | -157.6 |
| CC(CC(=N)O)CC(N)=O | CC(CC(N)=O)CC(N)=O | -50.3 | -52.8 |
| CC(CC(=N)O)CC(=N)O | CC(CC(N)=O)CC(N)=O | -111.7 | -109.7 |